A distorted molecule: computed positions (Å), relaxed positions (Å), forces (eV/Å, ±0.009) and work on the way back, half of force times distance (eV); atoms in the order of the SMILES, hydrogens last

C/C=N/C(=O)CN

15
positions, relaxed positions, forces, work
C 1.12 -2.48 -0.72 1.11 -2.67 -0.64 -2.71 -6.24 -0.06 0.60
C 0.58 -1.44 0.19 0.72 -1.44 0.09 1.62 2.57 -3.36 0.28
N -0.13 -0.52 -0.44 -0.20 -0.66 -0.33 -1.43 -0.90 1.91 0.22
C -0.60 0.58 0.37 -0.51 0.44 0.49 4.13 -5.73 7.25 1.02
O -0.55 0.43 1.71 -0.67 0.37 1.68 -1.33 1.45 -6.22 0.13
C -0.70 1.74 -0.38 -0.71 1.72 -0.29 -2.77 3.31 -1.18 -0.07
N -0.64 2.91 0.52 -0.71 2.86 0.59 0.12 -1.32 -0.64 0.01
H 0.44 -2.72 -1.70 0.51 -2.79 -1.54 1.77 1.10 2.41 0.22
H 2.16 -2.70 -0.91 2.16 -2.63 -0.90 0.15 1.18 0.06 0.04
H 0.98 -3.68 -0.08 0.97 -3.54 0.01 0.01 3.28 -1.48 0.16
H 1.21 -1.14 1.02 1.24 -1.21 1.02 -0.74 -0.47 0.90 0.01
H -1.82 1.52 -0.83 -1.64 1.57 -0.85 2.50 0.86 0.10 0.25
H 0.13 1.73 -1.13 0.09 1.79 -1.03 -1.05 0.06 0.07 0.03
H -1.19 3.68 0.17 -1.27 3.61 0.22 -0.21 -0.05 0.26 0.02
H -0.97 2.51 1.40 -1.09 2.59 1.49 -0.06 0.90 0.00 0.04

Sum of the work: 2.94 eV. Energy above the relaxed shape: 3.20 eV